Conformers, calculated (isolated molecules, atoms numbered as in the SMILES, hydrogens last, machine-learned potential, ±0.4 kJ/mol):

CCCCCl:

{"conformer": "1", "shape": "C1-C2-C3-C4 -178°; C2-C3-C4-Cl5 -65°", "delta_e_kj_per_mol": 0.0}
{"conformer": "2", "shape": "C1-C2-C3-C4 180°; C2-C3-C4-Cl5 180°", "delta_e_kj_per_mol": 0.4}
{"conformer": "3", "shape": "C1-C2-C3-C4 -59°; C2-C3-C4-Cl5 -61°", "delta_e_kj_per_mol": 0.9}
{"conformer": "4", "shape": "C1-C2-C3-C4 64°; C2-C3-C4-Cl5 177°", "delta_e_kj_per_mol": 3.1}
{"conformer": "5", "shape": "C1-C2-C3-C4 -67°; C2-C3-C4-Cl5 82°", "delta_e_kj_per_mol": 9.3}

CCCCOC:

{"conformer": "1", "shape": "C1-C2-C3-C4 178°; C2-C3-C4-O5 64°; C3-C4-O5-C6 -179°", "delta_e_kj_per_mol": 0.0}
{"conformer": "2", "shape": "C1-C2-C3-C4 -180°; C2-C3-C4-O5 -179°; C3-C4-O5-C6 180°", "delta_e_kj_per_mol": 1.0}
{"conformer": "3", "shape": "C1-C2-C3-C4 62°; C2-C3-C4-O5 59°; C3-C4-O5-C6 180°", "delta_e_kj_per_mol": 1.5}
{"conformer": "4", "shape": "C1-C2-C3-C4 -65°; C2-C3-C4-O5 -176°; C3-C4-O5-C6 -180°", "delta_e_kj_per_mol": 3.8}
{"conformer": "5", "shape": "C1-C2-C3-C4 178°; C2-C3-C4-O5 57°; C3-C4-O5-C6 75°", "delta_e_kj_per_mol": 5.0}

CCCC[S@@](C)=O:

{"conformer": "1", "shape": "C1-C2-C3-C4 179°; C2-C3-C4-S5 178°; C3-C4-S5-C6 -176°", "delta_e_kj_per_mol": 0.0}
{"conformer": "2", "shape": "C1-C2-C3-C4 -180°; C2-C3-C4-S5 -68°; C3-C4-S5-C6 -173°", "delta_e_kj_per_mol": 0.2}
{"conformer": "3", "shape": "C1-C2-C3-C4 -61°; C2-C3-C4-S5 -63°; C3-C4-S5-C6 -172°", "delta_e_kj_per_mol": 2.3}
{"conformer": "4", "shape": "C1-C2-C3-C4 -65°; C2-C3-C4-S5 -179°; C3-C4-S5-C6 -176°", "delta_e_kj_per_mol": 2.5}
{"conformer": "5", "shape": "C1-C2-C3-C4 179°; C2-C3-C4-S5 -164°; C3-C4-S5-C6 -64°", "delta_e_kj_per_mol": 2.6}

CCCC[Si](C)(C)C:

{"conformer": "1", "shape": "C1-C2-C3-C4 180°; C2-C3-C4-Si5 -180°; C3-C4-Si5-C6 60°", "delta_e_kj_per_mol": 0.0}
{"conformer": "2", "shape": "C1-C2-C3-C4 -64°; C2-C3-C4-Si5 -176°; C3-C4-Si5-C6 60°", "delta_e_kj_per_mol": 2.2}
{"conformer": "3", "shape": "C1-C2-C3-C4 -176°; C2-C3-C4-Si5 -63°; C3-C4-Si5-C6 -158°", "delta_e_kj_per_mol": 4.0}
{"conformer": "4", "shape": "C1-C2-C3-C4 59°; C2-C3-C4-Si5 61°; C3-C4-Si5-C6 41°", "delta_e_kj_per_mol": 4.9}
{"conformer": "5", "shape": "C1-C2-C3-C4 -177°; C2-C3-C4-Si5 86°; C3-C4-Si5-C6 -53°", "delta_e_kj_per_mol": 5.7}

CCCCc1ccc(F)cc1:

{"conformer": "1", "shape": "C1-C2-C3-C4 180°; C2-C3-C4-C5 180°; C3-C4-C5-C6 89°", "delta_e_kj_per_mol": 0.0}
{"conformer": "2", "shape": "C1-C2-C3-C4 -180°; C2-C3-C4-C5 -64°; C3-C4-C5-C6 105°", "delta_e_kj_per_mol": 0.0}
{"conformer": "3", "shape": "C1-C2-C3-C4 -63°; C2-C3-C4-C5 -62°; C3-C4-C5-C6 -71°", "delta_e_kj_per_mol": 1.6}
{"conformer": "4", "shape": "C1-C2-C3-C4 -64°; C2-C3-C4-C5 -176°; C3-C4-C5-C6 90°", "delta_e_kj_per_mol": 2.4}
{"conformer": "5", "shape": "C1-C2-C3-C4 74°; C2-C3-C4-C5 -71°; C3-C4-C5-C6 120°", "delta_e_kj_per_mol": 8.0}

CCCCc1ccc(OC)cc1:

{"conformer": "1", "shape": "C1-C2-C3-C4 180°; C2-C3-C4-C5 -179°; C3-C4-C5-C6 89°; C7-C8-O9-C10 180°", "delta_e_kj_per_mol": 0.0}
{"conformer": "2", "shape": "C1-C2-C3-C4 179°; C2-C3-C4-C5 63°; C3-C4-C5-C6 74°; C7-C8-O9-C10 0°", "delta_e_kj_per_mol": 0.1}
{"conformer": "3", "shape": "C1-C2-C3-C4 64°; C2-C3-C4-C5 61°; C3-C4-C5-C6 71°; C7-C8-O9-C10 179°", "delta_e_kj_per_mol": 1.1}
{"conformer": "4", "shape": "C1-C2-C3-C4 -65°; C2-C3-C4-C5 -179°; C3-C4-C5-C6 -83°; C7-C8-O9-C10 180°", "delta_e_kj_per_mol": 2.4}
{"conformer": "5", "shape": "C1-C2-C3-C4 -64°; C2-C3-C4-C5 -176°; C3-C4-C5-C6 90°; C7-C8-O9-C10 179°", "delta_e_kj_per_mol": 2.4}